Calculated conformers (gas phase, atoms numbered as in the SMILES, hydrogens last, from a machine-learned potential, ±0.4 kJ/mol):

**NS(=O)(=O)[C@@H]1CCCC[C@@]23CCCCS[C@@H]2CCCC[C@@H]13**

| conformer | shape | ΔE (kJ/mol) |
| --- | --- | --- |
| 1 | H22-N1-S2-O3 -6°; N1-S2-C5-C6 -58° | 0.0 |
| 2 | H22-N1-S2-O3 -131°; N1-S2-C5-C6 -168° | 2.1 |
| 3 | H22-N1-S2-O3 -7°; N1-S2-C5-C6 -58° | 3.1 |
| 4 | H22-N1-S2-O3 -2°; N1-S2-C5-C6 -57° | 4.6 |
| 5 | H22-N1-S2-O3 -5°; N1-S2-C5-C6 -166° | 9.8 |

**NS(=O)(=O)[C@@H]1CCCC[C@@]23CCCCS[C@H]2CCCC[C@@H]13**

| conformer | shape | ΔE (kJ/mol) |
| --- | --- | --- |
| 1 | H22-N1-S2-O3 -4°; N1-S2-C5-C6 -175° | 0.0 |
| 2 | H22-N1-S2-O3 -121°; N1-S2-C5-C6 -64° | 2.9 |
| 3 | H22-N1-S2-O3 4°; N1-S2-C5-C6 -179° | 9.3 |
| 4 | H22-N1-S2-O3 18°; N1-S2-C5-C6 -74° | 13.6 |
| 5 | H22-N1-S2-O3 -1°; N1-S2-C5-C6 57° | 14.5 |